## Proton affinities (computed, isolated molecules, 298.15 K, machine-learned potential, ±0.5 kcal/mol)

### N#CCOC(=O)C(N)S

ion formed: atom, proton affinity (kcal/mol)
N#CCOC(=O)C([NH3+])S: N, 207.1
N#CCOC(=[OH+])C(N)S: O, 194.5
[NH+]#CCOC(=O)C(N)S: N, 185.8

### N#CCOC(=O)C(N)c1ccccc1

N#CCOC(=O)C([NH3+])c1ccccc1: N, 217.2